Computed conformers of C[P@](CS(N)(=O)=O)c1ccncc1NO (isolated molecules, atoms numbered as in the SMILES, hydrogens last, from a machine-learned potential, ±0.1 kcal/mol):

conformer: shape | relative energy (kcal/mol)
1: C1-P2-C3-S4 -62°; P2-C3-S4-N5 -75°; C3-S4-N5-H21 104°; C1-P2-C8-C9 5°; C12-C13-N14-O15 -24° | 0.00
2: C1-P2-C3-S4 91°; P2-C3-S4-N5 -175°; C3-S4-N5-H21 116°; C1-P2-C8-C9 -7°; C12-C13-N14-O15 -25° | 1.08
3: C1-P2-C3-S4 -35°; P2-C3-S4-N5 -170°; C3-S4-N5-H21 112°; C1-P2-C8-C9 -3°; C12-C13-N14-O15 -23° | 1.55
4: C1-P2-C3-S4 88°; P2-C3-S4-N5 64°; C3-S4-N5-H21 -62°; C1-P2-C8-C9 94°; C12-C13-N14-O15 26° | 2.24
5: C1-P2-C3-S4 154°; P2-C3-S4-N5 171°; C3-S4-N5-H21 122°; C1-P2-C8-C9 17°; C12-C13-N14-O15 12°; hydrogen bond N14-H···O6 2.01 Å | 2.64